**Geometry, calculated (gas phase, Å, at the energy minimum)**

41
C16H22N2S
N 0.0253 0.6490 3.2112
C 0.3467 -0.2939 -0.4985
C -2.8340 1.8220 -2.8196
C 2.4747 -1.8168 -0.1815
H 1.2254 -1.6326 -1.8956
H 2.1296 0.9994 -0.4547
H 3.1692 -1.0300 -0.4805
H -0.9796 0.6353 0.8653
C -2.6690 2.0955 -4.1712
S 2.3902 -0.3613 2.2349
H -0.5405 -0.3395 -1.1353
H -1.9799 -2.0599 3.2092
H 1.5488 2.5848 -2.0701
H 1.0402 1.4505 1.6227
H -0.2164 -2.2216 1.5424
C 0.7460 0.4605 1.9700
H 3.4472 -2.3127 1.6666
C 0.8125 1.8273 -1.8245
C -0.4471 1.9064 -2.5834
H 0.2744 -1.3340 3.9308
C 1.1042 -1.5973 -0.8105
H -1.8052 1.5528 -0.9518
H 1.7253 -2.6273 1.6887
H 2.8717 -2.7518 -0.5869
H 0.4593 -2.4410 -0.5534
C -0.9167 -1.3919 1.4510
C -1.5548 -1.1373 2.8119
H 0.6244 1.1073 3.8846
H -2.3634 -0.4101 2.7144
C -0.5143 -0.5847 3.7691
H -3.8247 1.6945 -2.4082
C 1.1514 0.9036 -0.9142
C -0.2072 -0.1406 0.9338
H -1.6704 -1.6980 0.7211
C -1.7079 1.7314 -2.0137
N -1.4760 2.2938 -4.7393
C 2.4814 -1.9283 1.3342
H -3.5269 2.1708 -4.8265
H 0.5518 2.3732 -4.4280
H -0.9595 -0.3519 4.7352
C -0.4065 2.2047 -3.9499

Structure: C(=C/[C@H]1CCCS[C@@H]2NCCC[C@H]12)/c1cccnc1

41
C16H22N2S
H -2.6210 -4.3628 0.8257
H -2.4869 -1.2819 -1.1588
H -0.4114 -3.4740 1.4044
H 0.1986 4.1340 1.9892
H -1.6965 -0.7110 1.1782
H -0.5699 1.4915 -3.4134
C -0.4628 -1.3667 -0.4582
C 3.0696 3.9035 3.4744
H 0.4009 -2.0241 -0.6066
H -2.3461 0.0133 -2.9034
C 0.8674 0.6745 0.1074
H -3.2760 -2.7218 0.7141
C -1.2701 -2.8025 1.4672
S -1.3446 -2.1266 -3.0598
H 1.1055 -0.8594 -2.4576
C 3.5549 2.6940 2.9852
H 3.6527 4.4875 4.1744
C -1.6192 -1.9560 -1.2706
H 4.5204 2.3293 3.3042
C 0.6366 1.8201 0.7565
H -1.6063 -2.7857 2.5046
H -2.6116 -3.7065 -1.4222
H -0.3043 2.3324 0.5784
N 1.8871 4.4110 3.1250
H -0.0409 -1.0384 1.6378
H 1.4154 0.8517 -2.2520
C 1.5397 2.4825 1.7016
C -1.5609 -0.3989 -3.5384
C -0.2852 0.4366 -3.4567
C 1.1563 3.7045 2.2617
C 0.6225 0.1021 -2.2780
H 0.2902 0.3046 -4.3745
C -0.8620 -1.4049 1.0223
H 3.1404 1.0332 1.6981
C -2.3711 -3.3334 0.5720
H 1.8044 0.1436 0.2592
N -1.9114 -3.3041 -0.8118
H -1.9480 -0.4075 -4.5562
H -0.9721 0.6801 -0.9190
C 2.7820 1.9749 2.0898
C -0.0663 0.0616 -0.8941

Structure: C(=C\[C@H]1CCCS[C@H]2NCCC[C@H]12)/c1cccnc1

35
C16H17NO
C -1.9066 -0.5428 -2.8311
H 0.0910 -1.1458 -3.2488
C 3.3726 1.8464 2.6877
H 0.8469 -1.8555 -1.1701
H 4.2670 3.2040 1.2827
C -4.3350 1.3551 -1.0817
H -2.0781 -0.2730 1.4917
C -0.4736 -0.8495 0.1762
C 3.2128 1.6110 0.3013
C 2.4450 0.4636 0.4649
H -2.3753 -1.7599 0.6111
H 2.3810 0.3371 3.8438
O -3.7713 0.8178 0.0192
C 2.6109 0.6966 2.8491
H 1.6224 -1.8354 2.7915
N -3.7990 0.9968 -2.1962
C -2.7583 0.0261 -0.4697
H -2.3171 -1.5309 -3.0604
C -0.4478 -0.6942 -2.4140
C 3.6723 2.3111 1.4111
H -5.1590 2.0284 -0.9269
C 2.1179 -0.0022 1.7420
C 1.3039 -1.2102 1.9645
H -1.9682 0.0376 -3.7512
H 3.4589 1.9527 -0.6944
H 3.7344 2.3782 3.5564
C -1.9651 -0.7487 0.5168
H -0.2689 -2.5138 1.5968
C -0.2003 -1.5468 -1.1681
H -0.0122 0.2969 -2.2589
C 0.2078 -1.5864 1.2918
C -2.7696 0.1304 -1.8199
H -0.7866 -2.4705 -1.2232
H -0.0729 0.1649 0.1215
H 2.1204 -0.0892 -0.4054

Structure: C(=C/[C@H]1CCCc2ncoc2C1)/c1ccccc1

32
C14H17N
H 0.3649 2.2400 2.6597
C -0.3065 0.4480 0.2741
C -1.3153 -0.0949 -0.5344
H 1.2378 -1.1430 -1.0887
N 2.1888 0.4778 -2.1599
H 1.4409 0.8531 2.5483
H 3.0142 -2.0693 -2.4924
H 0.6273 0.7807 -0.1604
C -2.5311 -0.4617 0.0586
C 0.4017 1.1474 2.6872
C 2.3050 -1.4523 -3.0373
H -0.0052 1.2557 4.8514
C 1.3118 -0.7362 -2.0960
C -0.2061 0.6136 3.9962
H 1.6697 1.3315 -2.3265
C -2.7424 -0.3306 1.4265
H -2.2434 1.3893 3.9128
H -0.1292 -0.6047 -3.7564
C -1.1700 -0.2681 -1.9871
H -2.0932 -0.1851 -2.5507
H 0.2156 -0.3698 4.2079
C -1.7257 0.1865 2.2179
C -1.7084 0.4596 3.6996
H -2.1790 -0.3286 4.2856
H -3.6875 -0.6296 1.8604
H -3.3148 -0.8670 -0.5686
H 2.4672 0.3369 -4.3063
C 2.8645 -0.0593 -3.3696
C -0.0493 -0.5349 -2.6760
C -0.5192 0.5774 1.6387
H 1.8713 -2.0244 -3.8532
H 3.9457 0.0618 -3.3618

Structure: C(=C/[C@H]1CCN1)/c1ccc2c(c1)CCC2

26
C8H13N5
H -0.4676 0.9594 1.2534
C -0.2182 -1.2217 1.0200
C 0.1115 -2.5302 3.0644
C -0.0707 0.5126 -0.7576
C 0.9434 3.2433 -4.2359
N 1.3327 2.0203 -4.4226
H -1.9386 -0.9469 2.3022
C -0.2594 0.1827 0.5210
C 0.7806 -1.4565 2.1699
H -1.0294 -3.6647 1.8182
H 0.7220 -3.4223 3.1857
C 0.3966 2.1265 -2.4709
H 0.0281 -1.8846 0.1861
N 0.3413 3.3774 -3.0096
H 0.9274 -0.5299 2.7264
H 1.0721 4.0587 -4.9242
H -0.1159 4.1882 -2.6367
N -0.1622 1.8180 -1.2545
H -2.2915 -1.9664 0.9029
H -0.0788 -2.1261 4.0586
N -1.1769 -2.8845 2.4460
H 1.7543 -1.7663 1.7951
N 0.9894 1.2948 -3.2840
H -0.2114 2.5573 -0.5759
C -1.5319 -1.7191 1.6419
H 0.1531 -0.2197 -1.5200

Structure: C(=C\[C@H]1CCNC1)/Nc1nnc[nH]1

23
C7H11N5
C -0.3883 -1.0692 0.8368
N -3.3698 2.3378 1.1756
H 2.1043 -1.7998 0.6626
C 0.6237 -0.3381 0.0220
N -3.2314 1.1222 1.6722
N 1.7471 -0.2002 -2.0799
C -2.1221 0.7148 1.0550
N -2.4433 2.6951 0.3101
H -2.2098 -1.2625 1.8541
H -4.1270 2.9484 1.4294
C 0.4612 -0.5613 -1.4952
C 2.7414 -0.7286 -1.1360
H 0.5297 0.7331 0.1926
H 3.6393 -0.1152 -1.1575
H -0.1507 -2.1011 1.0753
C -1.5693 -0.6118 1.2755
C 2.0762 -0.7845 0.2647
H 1.8126 0.8103 -2.0886
H 2.5752 -0.1397 0.9856
H 3.0214 -1.7325 -1.4552
N -1.6368 1.6717 0.2152
H -0.3489 0.0293 -1.9165
H 0.2653 -1.6181 -1.6979

Structure: C(=C/[C@H]1CCNC1)/c1nn[nH]n1